**Tautomeric equilibria (computed, gas phase, 298.15 K, from a machine-learned potential, ±0.02 eV)**

tautomer A,tautomer B,ΔH (A to B) (eV),ΔG (A to B) (eV),B at equilibrium (%)
FC(F)c1nc[nH]n1,FC(F)c1nnc[nH]1,0.172,0.166,<1
FC(F)c1ncn[nH]1,FC(F)c1nnc[nH]1,0.203,0.200,<1
CC(C=C(N)O)C(F)(F)F,CC(CC(N)=O)C(F)(F)F,-1.010,-1.036,>99
CC(CC(=N)O)C(F)(F)F,CC(CC(N)=O)C(F)(F)F,-0.527,-0.551,>99
C=CC=C(C(O)=CC)c1ccco1,C=CC=C(C(=O)CC)c1ccco1,-0.430,-0.413,>99
O=NC(Cl)COc1ccccc1,ON=C(Cl)COc1ccccc1,-0.746,-0.726,>99